Computed enthalpies of isomers (isolated molecules, 298.15 K)

C13H15FO3 (±0.7 kcal/mol):

isomer: relative enthalpy (kcal/mol)
C=C[C@H](COC)OC(=O)Cc1ccc(F)cc1: 34.5
C=C[C@H](OC(=O)CCF)c1ccc(OC)cc1: 31.8
C[C@H](Cc1ccc(F)cc1)OC(=O)C[C@@H]1CO1: 30.2
C=C[C@H](CCO)OC(=O)Cc1ccc(F)cc1: 20.8
CC(=O)C[C@H](C)OC(=O)Cc1ccc(F)cc1: 0.8
CC(=O)C[C@H](Cc1ccc(F)cc1)OC(C)=O: 0.0

C7H10N2O2 (±0.2 kcal/mol):

C=C[C@H]1C(=O)NC(=O)[C@H]1CN: 2.0
C=C[C@H]1C(=O)NC(=O)[C@@H]1CN: 0.0

C13H13N7O2S (±1 kcal/mol):

C(=N\OCNc1nnns1)/c1cccc(NCc2cnoc2)c1: 96.0
C[C@H](CS(N)(=O)=O)c1cc(/C=C\c2cnnnc2C#N)cnn1: 73.4
CSc1cnc(C)c2c1[C@](C#N)(NC(=O)c1nnon1)C[C@@H]2N: 48.2
C#C[C@H](N)c1cnc(NC(=O)Nc2csnc2NC(C)=O)nc1: 0.0